## Bonds broken and formed (computed, isolated molecules, 298.15 K, bond dissociation enthalpies in kJ/mol, from a machine-learned potential, ±2 kJ/mol)

O=Cc1coc(F)n1 + O → Oc1coc(F)n1 + C=O; broken C-C in O=Cc1coc(F)n1 436, O-H in O 496; formed C-O in Oc1coc(F)n1 496, C-H in C=O 368; ΔH 932 - 864 = 68 kJ/mol